Computed conformers of O[C@H]1C=C[C@@H](Cc2ccccc2)C=C1 (isolated molecules, atoms numbered as in the SMILES, hydrogens last, ±0.1 kcal/mol):

| conformer | shape | relative energy (kcal/mol) |
| --- | --- | --- |
| 1 | H15-O1-C2-C3 -64°; C4-C5-C6-C7 62°; C5-C6-C7-C8 88° | 0.00 |
| 2 | H15-O1-C2-C3 -63°; C4-C5-C6-C7 -174°; C5-C6-C7-C8 -102° | 1.46 |